Enthalpies of isomers of C7H9NO2 (calculated, isolated molecules, 298.15 K, ±0.2 kcal/mol):

| isomer | enthalpy above the lowest of these (kcal/mol) |
| --- | --- |
| CC(=O)/C=C/C=N/[C@H]1CO1 | 0.0 |
| CC(=O)/C=C\C=N\[C@H]1CO1 | 2.9 |
| CC(=O)/C=C/C=N\[C@H]1CO1 | 3.9 |
| CC(=O)/C=C\C=N/[C@H]1CO1 | 7.4 |